Computed isomers (gas phase, 298.15 K)

**C10H15F3 (±2 kJ/mol)**

isomer: ΔH relative to the lowest isomer listed (kJ/mol)
- CC(C)[C@@H]1CCC=C[C@H]1C(F)(F)F: 0
- CC(C)(C)C1=CCC[C@@H]1C(F)(F)F: 0
- FC(F)(F)[C@@H]1CC[C@H](C2CCC2)C1: 38
- CC(C)(C)/C=C(\C1CC1)C(F)(F)F: 118

**C7H14O2 (±1.7 kJ/mol)**

- CC(C)CCCC(=O)O: 0
- CC(=O)CC(C)(C)CO: 68
- CO[C@H]1CC[C@H](O)CC1: 107
- OCC[C@@H]1CCCOC1: 123
- OCC[C@@H]1CC[C@H]1CO: 172
- OCCC1(CCO)CC1: 187

**C7H10ClNO (±0.8 kJ/mol)**

- C=C/C=C(\CCl)C(=O)CN: 0
- C=C/C=C(/CCl)C(=O)CN: 9

**C15H26O4 (±3 kJ/mol)**

- C[C@@]1(O)CCC[C@@H](O[C@@H]2OCC[C@H]3CCOC[C@H]32)C1: 0
- CO[C@@]1(C(=O)[C@@H]2CCCCCO2)CCCCCCO1: 102

**C4H10FNSi (±0.7 kJ/mol)**

- CN(/C=C/[SiH3])CF: 0
- CN(/C=C\[SiH3])CF: 17

**C11H23NO (±1 kJ/mol)**

- C[C@@H]1C[C@@H](C(C)(C)CO)CCCN1: 0
- C[C@@H]1C[C@H](C(C)(C)CO)CCCN1: 3

**C12H12F3NS (±1.1 kJ/mol)**

- C=C[C@@H](N)S/C=C/c1ccc(C(F)(F)F)cc1: 0
- C=C[C@@H](N)S/C=C\c1ccc(C(F)(F)F)cc1: 2

**C9H9F3N2OS (±3 kJ/mol)**

- CSNC(=O)Nc1ccc(C(F)(F)F)cc1: 0
- OCNC(=S)Nc1ccc(C(F)(F)F)cc1: 27
- COc1ccc(NC(=S)NC(F)(F)F)cc1: 84
- CONC(=S)Nc1ccc(C(F)(F)F)cc1: 212